**Geometry of CNc1cnnc(Cc2nncc(S(N)(=O)=O)n2)c1, C9H11N7O2S, calculated (gas phase, Å, at the energy minimum)**

30
CNc1cnnc(Cc2nncc(S(N)(=O)=O)n2)c1 C9H11N7O2S
C 0.992 1.553 -2.598
N 2.326 1.149 -2.208
C 2.549 0.507 -1.027
C 3.802 -0.077 -0.743
N 4.091 -0.698 0.382
N 3.166 -0.814 1.345
C 1.967 -0.277 1.139
C 0.990 -0.455 2.282
C -0.302 -1.051 1.818
N -0.523 -2.342 2.095
N -1.629 -2.917 1.643
C -2.476 -2.199 0.908
C -2.212 -0.858 0.660
S -3.285 0.132 -0.364
N -3.827 1.264 0.666
O -2.448 0.757 -1.331
O -4.385 -0.703 -0.718
N -1.136 -0.261 1.124
C 1.600 0.402 -0.024
H 0.626 2.344 -1.944
H 1.028 1.942 -3.611
H 0.279 0.726 -2.559
H 2.986 0.969 -2.942
H 4.604 -0.033 -1.470
H 0.779 0.517 2.731
H 1.449 -1.105 3.020
H -3.357 -2.697 0.533
H -4.824 1.231 0.808
H -3.436 2.180 0.514
H 0.606 0.812 -0.128

Rotational constants (GHz): 0.549, 0.236, 0.181